Calculated tautomeric equilibria (isolated molecules, 298.15 K, machine-learned potential, ±1.7 kJ/mol)

| tautomer A | tautomer B | ΔH (A to B) (kJ/mol) | ΔG (A to B) (kJ/mol) |
| --- | --- | --- | --- |
| CC(=O)ONCCCO | C=C(O)ONCCCO | 106 | 109 |